**Bond dissociation enthalpy by substituent (computed, isolated molecules, 298.15 K, from a machine-learned potential, ±0.6 kcal/mol)**

substituent,molecule,product,bond dissociation enthalpy (kcal/mol)
nitro,N#CC(O)C[N+](=O)[O-],[C]#N + O=[N+]([O-])C[CH]O,108.5
trifluoromethoxy,N#CC(O)COC(F)(F)F,[C]#N + O[CH]COC(F)(F)F,111.2
cyanomethyl,N#CCCC(O)C#N,N#CCC[CH]O + [C]#N,112.6
trimethylsilyl,C[Si](C)(C)CC(O)C#N,C[Si](C)(C)C[CH]O + [C]#N,113.0
propargyl,C#CCCC(O)C#N,C#CCC[CH]O + [C]#N,113.0
H,CC(O)C#N,C[CH]O + [C]#N,113.4
4-(trifluoromethyl)phenyl,N#CC(O)Cc1ccc(C(F)(F)F)cc1,[C]#N + O[CH]Cc1ccc(C(F)(F)F)cc1,113.6
4-methylphenyl,Cc1ccc(CC(O)C#N)cc1,Cc1ccc(C[CH]O)cc1 + [C]#N,114.3